Computed conformers (isolated molecules, atoms numbered as in the SMILES, hydrogens last, ±0.004 eV)

C=C/C=N/C(=O)CC(C)C

conformer  shape                                                                   ΔE (eV)
1          C1-C2-C3-N4 -180°; C3-N4-C5-O6 45°; N4-C5-C7-C8 168°; C5-C7-C8-C9 -67°  0.000
2          C1-C2-C3-N4 179°; C3-N4-C5-O6 -45°; N4-C5-C7-C8 -172°; C5-C7-C8-C9 68°  0.000
3          C1-C2-C3-N4 179°; C3-N4-C5-O6 -43°; N4-C5-C7-C8 70°; C5-C7-C8-C9 -178°  0.018
4          C1-C2-C3-N4 -180°; C3-N4-C5-O6 0°; N4-C5-C7-C8 68°; C5-C7-C8-C9 63°     0.057
5          C1-C2-C3-N4 180°; C3-N4-C5-O6 1°; N4-C5-C7-C8 -180°; C5-C7-C8-C9 -63°   0.096

C=C/C=N\C(=O)CC(C)C

conformer  shape                                                                    ΔE (eV)
1          C1-C2-C3-N4 178°; C3-N4-C5-O6 76°; N4-C5-C7-C8 170°; C5-C7-C8-C9 -67°    0.000
2          C1-C2-C3-N4 177°; C3-N4-C5-O6 77°; N4-C5-C7-C8 -166°; C5-C7-C8-C9 -168°  0.005
3          C1-C2-C3-N4 176°; C3-N4-C5-O6 58°; N4-C5-C7-C8 52°; C5-C7-C8-C9 63°      0.023
4          C1-C2-C3-N4 -177°; C3-N4-C5-O6 -74°; N4-C5-C7-C8 60°; C5-C7-C8-C9 -180°  0.023

C=C/C=N\C(=O)CCO

conformer  shape                                                                                                                     ΔE (eV)
1          C1-C2-C3-N4 179°; C3-N4-C5-O6 82°; N4-C5-C7-C8 -176°; C5-C7-C8-O9 -61°; C7-C8-O9-H18 69°; hydrogen bond O9-H···O6 2.17 Å  0.000
2          C1-C2-C3-N4 -178°; C3-N4-C5-O6 -63°; N4-C5-C7-C8 61°; C5-C7-C8-O9 -72°; C7-C8-O9-H18 53°; hydrogen bond O9-H···N4 2.09 Å  0.065
3          C1-C2-C3-N4 -179°; C3-N4-C5-O6 83°; N4-C5-C7-C8 149°; C5-C7-C8-O9 -68°; C7-C8-O9-H18 167°                                 0.085
4          C1-C2-C3-N4 -179°; C3-N4-C5-O6 67°; N4-C5-C7-C8 47°; C5-C7-C8-O9 59°; C7-C8-O9-H18 -177°                                  0.102

C=C/C=N/C(=O)CN(C)C

conformer  shape                                                                   ΔE (eV)
1          C1-C2-C3-N4 -179°; C3-N4-C5-O6 59°; N4-C5-C7-N8 60°; C5-C7-N8-C9 69°    0.000
2          C1-C2-C3-N4 -180°; C3-N4-C5-O6 1°; N4-C5-C7-N8 180°; C5-C7-N8-C9 -65°   0.014
3          C1-C2-C3-N4 -179°; C3-N4-C5-O6 61°; N4-C5-C7-N8 -13°; C5-C7-N8-C9 -73°  0.033
4          C1-C2-C3-N4 179°; C3-N4-C5-O6 -59°; N4-C5-C7-N8 19°; C5-C7-N8-C9 -168°  0.034
5          C1-C2-C3-N4 -180°; C3-N4-C5-O6 2°; N4-C5-C7-N8 93°; C5-C7-N8-C9 64°     0.097

C=C/C=N\C(=O)COc1ccccc1

conformer  shape                                                                                     ΔE (eV)
1          C1-C2-C3-N4 177°; C3-N4-C5-O6 73°; N4-C5-C7-O8 48°; C5-C7-O8-C9 70°; C7-O8-C9-C10 7°      0.000
2          C1-C2-C3-N4 179°; C3-N4-C5-O6 87°; N4-C5-C7-O8 45°; C5-C7-O8-C9 -176°; C7-O8-C9-C10 177°  0.054
3          C1-C2-C3-N4 178°; C3-N4-C5-O6 68°; N4-C5-C7-O8 180°; C5-C7-O8-C9 78°; C7-O8-C9-C10 -4°    0.068
4          C1-C2-C3-N4 178°; C3-N4-C5-O6 63°; N4-C5-C7-O8 174°; C5-C7-O8-C9 178°; C7-O8-C9-C10 1°    0.103

C=C/C=N\C(=O)C[N+](=O)[O-]

conformer  shape                                                                  ΔE (eV)
1          C1-C2-C3-N4 179°; C3-N4-C5-O6 71°; N4-C5-C7-N8 47°; C5-C7-N8-O9 -131°  0.000
2          C1-C2-C3-N4 179°; C3-N4-C5-O6 67°; N4-C5-C7-N8 172°; C5-C7-N8-O9 98°   0.043